Enthalpies of isomers (computed, isolated molecules, 298.15 K)

**C13H14O2 (±1 kJ/mol)**

isomer                           enthalpy above the lowest of these (kJ/mol)
C=CO[C@@H](/C=C/C=O)c1ccc(C)cc1  0
C=CO[C@@H](/C=C\C=O)c1ccc(C)cc1  9

**C12H16ClNOSi (±1.1 kJ/mol)**

isomer                                       enthalpy above the lowest of these (kJ/mol)
C[Si](C)(C)[C@@H]1NC(=O)[C@H]1c1ccc(Cl)cc1   0
C[Si](C)(C)[C@@H]1NC(=O)[C@@H]1c1ccc(Cl)cc1  1

**C16H29N3O2 (±1.3 kJ/mol)**

isomer                                     enthalpy above the lowest of these (kJ/mol)
CC(=O)N[C@@H]1CCCCC[C@H]1NC(=O)NC1CCCCC1   0
CC(=O)N[C@@H]1CCCCC[C@@H]1NC(=O)NC1CCCCC1  5

**C15H14N6O2 (±1.4 kJ/mol)**

isomer                                 enthalpy above the lowest of these (kJ/mol)
CCc1coc(/C=C/n2cncn2)c1NC(=O)c1cnccn1  0
CCc1coc(/C=C\n2cncn2)c1NC(=O)c1cnccn1  8

**C15H24N4 (±1.2 kJ/mol)**

isomer                                      enthalpy above the lowest of these (kJ/mol)
c1ncc(CC[C@@H]2CC[C@H]3CCCCN[C@@H]3C2)nn1   0
c1ncc(CC[C@@H]2CC[C@H]3CCCCN[C@H]3C2)nn1    4
c1ncc(CC[C@@H]2CC[C@@H]3CCCCN[C@@H]3C2)nn1  10
c1ncc(CC[C@@H]2CC[C@@H]3CCCCN[C@H]3C2)nn1   22

**C11H12O2S (±3 kJ/mol)**

isomer                                 enthalpy above the lowest of these (kJ/mol)
O=C1[C@@H](Oc2ccccc2)CC[C@@H]1S        0
OC[C@@H](Cc1ccco1)c1cccs1              39
O=C1[C@H]([C@@H]2CO2)CC[C@@H]1c1cccs1  88